**Electron affinities of radicals (computed, isolated molecules, 298.15 K, ±0.02 eV)**

radical                                anion                                   electron affinity (eV)
O=C(CCF)[C]1CCC1                       O=C(CCF)[C-]1CCC1                       1.775
O=C([CH]CF)C1CCC1                      O=C([CH-]CF)C1CCC1                      2.285
O=C([CH]C1CCC1)c1ccncc1                O=C([CH-]C1CCC1)c1ccncc1                2.315
O=C([CH]C1CC1)C(F)(F)F                 O=C([CH-]C1CC1)C(F)(F)F                 2.353
O=C([CH]C1CCC1)c1ccc([N+](=O)[O-])cc1  O=C([CH-]C1CCC1)c1ccc([N+](=O)[O-])cc1  2.533
O=C([CH]CO)CC(F)(F)F                   O=C([CH-]CO)CC(F)(F)F                   2.576
[O]CCC(=O)CC(F)(F)F                    O=C(CC[O-])CC(F)(F)F                    2.772
O=C([CH]C(F)F)Oc1ccccc1                O=C([CH-]C(F)F)Oc1ccccc1                2.879
O=C([CH]C(F)F)c1ccc(F)cc1              O=C([CH-]C(F)F)c1ccc(F)cc1              2.892
O=C([CH]C(F)F)c1ccc(C(F)(F)F)cc1       O=C([CH-]C(F)F)c1ccc(C(F)(F)F)cc1       3.092
O=C([CH]C(F)(F)F)CCO                   O=C([CH-]C(F)(F)F)CCO                   3.133